# Geometry (computed, isolated molecules, Å, at the energy minimum)

## OB(O)/C=C/C=C/C=C/Cl, C6H8BClO2

18
OB(O)/C=C/C=C/C=C/Cl
H 2.4976 1.4406 1.8334
Cl 3.8847 3.9098 1.5950
H 0.7101 1.9121 -0.6776
C -0.5159 -0.4472 -0.2973
H 0.8971 -0.3787 1.3476
H -0.8671 0.0993 -1.1672
C 2.6364 3.1748 0.6675
C 1.0735 1.3671 0.1873
C 2.1222 1.9781 0.9714
H -3.3309 -2.0664 -2.4372
H 2.3101 3.7663 -0.1748
O -2.6266 -1.5937 -1.9896
H -0.7072 -2.1606 0.8708
O -2.8315 -3.4356 -0.5653
H -2.4967 -3.8422 0.2330
C -1.0780 -1.6375 -0.0075
C 0.5354 0.1666 0.4818
B -2.2131 -2.2527 -0.8711

Rotational constants (GHz): 7.229, 0.235, 0.228

## OB(O)/C=C/C=C/C=C\Cl, C6H8BClO2

18
OB(O)/C=C/C=C/C=C\Cl
C -0.8505 1.0889 -1.0979
H 0.7188 -4.2423 1.5948
C -1.9002 2.8427 -2.5024
C 0.0319 0.7623 -0.1316
H -0.4344 3.2186 -1.1023
Cl -2.9513 1.7700 -3.3483
C 1.1007 -0.9353 1.3071
O 0.5238 -3.3834 1.2155
H 1.6925 -0.1370 1.7499
C 0.2268 -0.5895 0.3408
H -1.4518 0.3125 -1.5551
B 1.2753 -2.4022 1.7879
H 2.6492 -2.0307 3.1301
H 0.6338 1.5410 0.3267
H -0.3784 -1.3632 -0.1210
O 2.1556 -2.7673 2.7715
C -1.0394 2.4437 -1.5578
H -2.0025 3.8712 -2.8078

Rotational constants (GHz): 3.722, 0.286, 0.265

## OB(O)/C=C/C=C\C=C/Cl, C6H8BClO2

18
OB(O)/C=C/C=C\C=C/Cl
C -0.8675 1.7811 -0.6607
B 1.4057 -2.6467 0.1134
H 1.5197 -3.3508 1.9107
H 2.2134 -3.7158 -1.3107
C 0.9091 -1.4864 -0.7937
H -0.0245 0.6068 -2.1712
C 0.2584 -0.4161 -0.2952
H -1.1657 2.5301 -1.3819
C -1.2060 2.0481 0.7189
H -2.0790 3.2970 2.2021
C -0.2168 0.6835 -1.1073
O 1.1672 -2.5850 1.4533
Cl -2.3766 4.4212 0.1408
H -0.9327 1.3273 1.4775
O 2.0776 -3.7394 -0.3643
H 0.0851 -0.3812 0.7738
H 1.0785 -1.5114 -1.8678
C -1.8457 3.1377 1.1621

Rotational constants (GHz): 4.565, 0.295, 0.277